**Conformers, calculated (isolated molecules, atoms numbered as in the SMILES, hydrogens last, from a machine-learned potential, ±0.4 kJ/mol)**

**C=C(C)NC(=S)NC1CC1**

conformer: shape | ΔE (kJ/mol)
1: C1-C2-N4-C5 -33°; C2-N4-C5-S6 175°; N4-C5-N7-C8 -179°; C5-N7-C8-C9 81° | 0.00
2: C1-C2-N4-C5 2°; C2-N4-C5-S6 -1°; N4-C5-N7-C8 15°; C5-N7-C8-C9 -151° | 2.43
3: C1-C2-N4-C5 -143°; C2-N4-C5-S6 -1°; N4-C5-N7-C8 13°; C5-N7-C8-C9 -82° | 4.28
4: C1-C2-N4-C5 -13°; C2-N4-C5-S6 140°; N4-C5-N7-C8 -23°; C5-N7-C8-C9 -48° | 6.84

**C=C(C)NC(=S)NCCO**

1: C1-C2-N4-C5 27°; C2-N4-C5-S6 -173°; N4-C5-N7-C8 171°; C5-N7-C8-C9 -84°; N7-C8-C9-O10 -63° | 0.00
2: C1-C2-N4-C5 30°; C2-N4-C5-S6 -176°; N4-C5-N7-C8 176°; C5-N7-C8-C9 85°; N7-C8-C9-O10 59° | 2.84
3: C1-C2-N4-C5 32°; C2-N4-C5-S6 -175°; N4-C5-N7-C8 176°; C5-N7-C8-C9 86°; N7-C8-C9-O10 -175° | 6.04
4: C1-C2-N4-C5 152°; C2-N4-C5-S6 171°; N4-C5-N7-C8 -177°; C5-N7-C8-C9 -166°; N7-C8-C9-O10 -54° | 12.35
5: C1-C2-N4-C5 11°; C2-N4-C5-S6 7°; N4-C5-N7-C8 33°; C5-N7-C8-C9 -101°; N7-C8-C9-O10 72°; hydrogen bond N4-H···O10 1.91 Å | 12.79

**C=C(C)NC(=S)NN(C)C**

1: C1-C2-N4-C5 5°; C2-N4-C5-S6 2°; N4-C5-N7-N8 -20°; C5-N7-N8-C9 144° | 0.00
2: C1-C2-N4-C5 180°; C2-N4-C5-S6 0°; N4-C5-N7-N8 -1°; C5-N7-N8-C9 -117° | 4.87
3: C1-C2-N4-C5 -145°; C2-N4-C5-S6 -159°; N4-C5-N7-N8 31°; C5-N7-N8-C9 -164° | 20.34
4: C1-C2-N4-C5 -45°; C2-N4-C5-S6 152°; N4-C5-N7-N8 -34°; C5-N7-N8-C9 -90° | 20.59
5: C1-C2-N4-C5 -23°; C2-N4-C5-S6 172°; N4-C5-N7-N8 -171°; C5-N7-N8-C9 85° | 22.53